**Conformers of O=C(O)CC(=O)OCCO, computed (gas phase, atoms numbered as in the SMILES, hydrogens last, ±0.1 kcal/mol)**

conformer	shape	relative energy (kcal/mol)
1	O1-C2-O3-H11 0°; O1-C2-C4-C5 0°; C2-C4-C5-O6 108°; C4-C5-O7-C8 168°; C5-O7-C8-C9 -75°; hydrogen bond O10-H···O1 2.10 Å	0.00
2	O1-C2-O3-H11 0°; O1-C2-C4-C5 6°; C2-C4-C5-O6 106°; C4-C5-O7-C8 168°; C5-O7-C8-C9 -114°; hydrogen bond O10-H···O1 2.03 Å	0.50
3	O1-C2-O3-H11 -1°; O1-C2-C4-C5 -3°; C2-C4-C5-O6 99°; C4-C5-O7-C8 179°; C5-O7-C8-C9 -66°; hydrogen bond O10-H···O6 1.97 Å	2.33
4	O1-C2-O3-H11 180°; O1-C2-C4-C5 -179°; C2-C4-C5-O6 -1°; C4-C5-O7-C8 180°; C5-O7-C8-C9 180°; hydrogen bond O3-H···O6 1.75 Å	2.35
5	O1-C2-O3-H11 1°; O1-C2-C4-C5 2°; C2-C4-C5-O6 -102°; C4-C5-O7-C8 -176°; C5-O7-C8-C9 174°	2.61